Bond dissociation enthalpies, computed (gas phase, 298.15 K, some bonds left out, machine-learned potential, ±2 kJ/mol)

**N#CN1CC(O)CC1=O**

bond: radicals formed; bond dissociation enthalpy (kJ/mol)
C-O: N#CN1C[CH]CC1=O + hydroxyl radical ([OH]); 391.0
C-H: N#CN1C[C](O)CC1=O + hydrogen atom ([H]); 398.8
C-H: N#CN1[CH]C(O)CC1=O + hydrogen atom ([H]); 400.1
C-H: N#CN1CC(O)[CH]C1=O + hydrogen atom ([H]); 405.4
O-H: N#CN1CC([O])CC1=O + hydrogen atom ([H]); 449.0
C-N: [C]#N + O=C1CC(O)C[N]1; 486.4

**CSC(N)NC(=O)c1ccccc1**

C-S: C[S] + N[CH]NC(=O)c1ccccc1; 278.7
C-S: methyl radical ([CH3]) + NC([S])NC(=O)c1ccccc1; 314.6
C-N: CS[CH]NC(=O)c1ccccc1 + amino radical ([NH2]); 334.9
C-H: CS[C](N)NC(=O)c1ccccc1 + hydrogen atom ([H]); 358.1
C-N: CS[CH]N + [NH]C(=O)c1ccccc1; 365.1
C-H: [CH2]SC(N)NC(=O)c1ccccc1 + hydrogen atom ([H]); 396.2
C-N: CSC([NH])N + O=[C]c1ccccc1; 396.2
N-H: CSC([NH])NC(=O)c1ccccc1 + hydrogen atom ([H]); 422.9
C-C: CSC(N)N[C]=O + phenyl radical ([c]1ccccc1); 424.2
N-H: CSC(N)[N]C(=O)c1ccccc1 + hydrogen atom ([H]); 431.8
C-H: CSC(N)NC(=O)c1[c]cccc1 + hydrogen atom ([H]); 464.3
C-H: CSC(N)NC(=O)c1c[c]ccc1 + hydrogen atom ([H]); 472.0
C-H: CSC(N)NC(=O)c1cc[c]cc1 + hydrogen atom ([H]); 472.3

**O=NOCc1cccs1**

N-O: [N]=O + [O]Cc1cccs1; 175.7
C-O: [O]N=O + [CH2]c1cccs1; 183.1
C-H: O=NO[CH]c1cccs1 + hydrogen atom ([H]); 348.8
C-C: [CH2]ON=O + [c]1cccs1; 437.5
C-H: O=NOCc1c[c]cs1 + hydrogen atom ([H]); 484.1
C-H: O=NOCc1[c]ccs1 + hydrogen atom ([H]); 484.1
C-H: O=NOCc1cc[c]s1 + hydrogen atom ([H]); 492.5

**C#Cc1nc(Cc2ccccc2)co1**

C-H: C#Cc1nc([CH]c2ccccc2)co1 + hydrogen atom ([H]); 347.8
C-C: C#Cc1nc([CH2])co1 + phenyl radical ([c]1ccccc1); 387.6
C-C: C#Cc1n[c]co1 + benzyl radical ([CH2]c1ccccc1); 416.3
C-H: C#Cc1nc(Cc2c[c]ccc2)co1 + hydrogen atom ([H]); 471.4
C-H: C#Cc1nc(Cc2[c]cccc2)co1 + hydrogen atom ([H]); 472.0
C-H: C#Cc1nc(Cc2cc[c]cc2)co1 + hydrogen atom ([H]); 472.6
C-H: C#Cc1nc(Cc2ccccc2)[c]o1 + hydrogen atom ([H]); 509.6
C-H: [C]#Cc1nc(Cc2ccccc2)co1 + hydrogen atom ([H]); 550.3
C-C: [C]#C + [c]1nc(Cc2ccccc2)co1; 598.8

**COCNS(=O)(=O)c1cccc(C#N)c1**

N-S: COC[NH] + N#Cc1cccc([S](=O)=O)c1; 318.9
C-S: COCN[S](=O)=O + N#Cc1c[c]ccc1; 354.1
C-O: methyl radical ([CH3]) + N#Cc1cccc(S(=O)(=O)NC[O])c1; 355.1
C-O: methoxy radical (C[O]) + [CH2]NS(=O)(=O)c1cccc(C#N)c1; 356.2
C-N: [CH2]OC + N#Cc1cccc(S([NH])(=O)=O)c1; 380.3
C-H: CO[CH]NS(=O)(=O)c1cccc(C#N)c1 + hydrogen atom ([H]); 397.4
C-H: [CH2]OCNS(=O)(=O)c1cccc(C#N)c1 + hydrogen atom ([H]); 408.0
N-H: COC[N]S(=O)(=O)c1cccc(C#N)c1 + hydrogen atom ([H]); 435.1
C-H: COCNS(=O)(=O)c1c[c]cc(C#N)c1 + hydrogen atom ([H]); 476.2
C-H: COCNS(=O)(=O)c1cc[c]c(C#N)c1 + hydrogen atom ([H]); 480.5
C-H: COCNS(=O)(=O)c1[c]ccc(C#N)c1 + hydrogen atom ([H]); 480.7
C-H: COCNS(=O)(=O)c1[c]c(C#N)ccc1 + hydrogen atom ([H]); 488.1
C-C: COCNS(=O)(=O)c1c[c]ccc1 + [C]#N; 557.6

**CCCOC(=O)c1cccc(C=O)c1**

C-C: ethyl radical ([CH2]C) + [CH2]OC(=O)c1cccc(C=O)c1; 374.2
C-O: [CH2]CC + [O]C(=O)c1cccc(C=O)c1; 380.2
C-C: methyl radical ([CH3]) + [CH2]COC(=O)c1cccc(C=O)c1; 380.7
C-H: CCCOC(=O)c1cccc([C]=O)c1 + hydrogen atom ([H]); 381.3
C-H: CC[CH]OC(=O)c1cccc(C=O)c1 + hydrogen atom ([H]); 410.7
C-C: CCCOC(=O)c1c[c]ccc1 + formyl radical ([CH]=O); 414.2
C-H: C[CH]COC(=O)c1cccc(C=O)c1 + hydrogen atom ([H]); 416.2
C-O: CCC[O] + O=[C]c1cccc(C=O)c1; 423.7
C-H: [CH2]CCOC(=O)c1cccc(C=O)c1 + hydrogen atom ([H]); 427.1
C-C: CCCO[C]=O + O=Cc1c[c]ccc1; 449.2
C-H: CCCOC(=O)c1c[c]cc(C=O)c1 + hydrogen atom ([H]); 473.3
C-H: CCCOC(=O)c1cc[c]c(C=O)c1 + hydrogen atom ([H]); 475.6
C-H: CCCOC(=O)c1[c]ccc(C=O)c1 + hydrogen atom ([H]); 476.3
C-H: CCCOC(=O)c1[c]c(C=O)ccc1 + hydrogen atom ([H]); 478.4

**CC(C)(C)c1c(N=Nc2cnccn2)nnnc1S(N)(=O)=O**

C-N: CC(C)(C)c1[c]nnnc1S(N)(=O)=O + [N]=Nc1cnccn1; 242.9
C-N: CC(C)(C)c1c(N=[N])nnnc1S(N)(=O)=O + [c]1cnccn1; 279.5
C-S: CC(C)(C)c1[c]nnnc1N=Nc1cnccn1 + N[S](=O)=O; 284.2
C-C: methyl radical ([CH3]) + C[C](C)c1c(N=Nc2cnccn2)nnnc1S(N)(=O)=O; 295.9
N-S: CC(C)(C)c1c(N=Nc2cnccn2)nnnc1[S](=O)=O + amino radical ([NH2]); 332.9
C-C: tert-butyl radical (C[C](C)C) + NS(=O)(=O)c1[c]c(N=Nc2cnccn2)nnn1; 402.4
C-H: [CH2]C(C)(C)c1c(N=Nc2cnccn2)nnnc1S(N)(=O)=O + hydrogen atom ([H]); 427.3
C-H: CC(C)(C)c1c(N=Nc2cnc[c]n2)nnnc1S(N)(=O)=O + hydrogen atom ([H]); 450.5
N-H: CC(C)(C)c1c(N=Nc2cnccn2)nnnc1S([NH])(=O)=O + hydrogen atom ([H]); 453.3
C-H: CC(C)(C)c1c(N=Nc2cn[c]cn2)nnnc1S(N)(=O)=O + hydrogen atom ([H]); 453.7
C-H: CC(C)(C)c1c(N=Nc2[c]nccn2)nnnc1S(N)(=O)=O + hydrogen atom ([H]); 456.8

**CSCC(O)CC(=O)OO**

O-O: CSCC(O)CC([O])=O + hydroxyl radical ([OH]); 194.8
C-S: C[S] + [CH2]C(O)CC(=O)OO; 311.1
C-S: methyl radical ([CH3]) + O=C(CC(O)C[S])OO; 311.7
C-C: [CH2]SC + O=C(C[CH]O)OO; 332.4
C-C: CSC[CH]O + [CH2]C(=O)OO; 342.8
C-O: CSCC(O)C[C]=O + [O]O; 345.7
C-H: CSC[C](O)CC(=O)OO + hydrogen atom ([H]); 392.2
C-H: [CH2]SCC(O)CC(=O)OO + hydrogen atom ([H]); 394.3
C-H: CS[CH]C(O)CC(=O)OO + hydrogen atom ([H]); 395.1
C-H: CSCC(O)[CH]C(=O)OO + hydrogen atom ([H]); 397.6
C-O: CSC[CH]CC(=O)OO + hydroxyl radical ([OH]); 402.2
O-H: CSCC(O)CC(=O)O[O] + hydrogen atom ([H]); 406.8
O-H: CSCC([O])CC(=O)OO + hydrogen atom ([H]); 448.8